Conformers of FC(F)/C=C/COc1ccccc1 (calculated, gas phase, atoms numbered as in the SMILES, hydrogens last, ±0.4 kJ/mol)

conformer: shape | relative energy (kJ/mol)
1: F1-C2-C4-C5 121°; C4-C5-C6-O7 1°; C5-C6-O7-C8 -179°; C6-O7-C8-C9 0° | 0.00
2: F1-C2-C4-C5 -6°; C4-C5-C6-O7 3°; C5-C6-O7-C8 82°; C6-O7-C8-C9 174° | 1.95
3: F1-C2-C4-C5 121°; C4-C5-C6-O7 -128°; C5-C6-O7-C8 -179°; C6-O7-C8-C9 1° | 2.15
4: F1-C2-C4-C5 -120°; C4-C5-C6-O7 141°; C5-C6-O7-C8 -75°; C6-O7-C8-C9 180° | 3.46